## Conformers, computed (gas phase, atoms numbered as in the SMILES, hydrogens last, machine-learned potential, ±0.1 kcal/mol)

### OCCc1ccc(C(F)(F)F)c(CN[C@@H]2CCCS2)c1

| conformer | shape | energy above the lowest (kcal/mol) |
| --- | --- | --- |
| 1 | H21-O1-C2-C3 79°; O1-C2-C3-C4 -60°; C2-C3-C4-C5 115°; C6-C7-C8-F9 -4°; C7-C12-C13-N14 -83° | 0.00 |
| 2 | H21-O1-C2-C3 60°; O1-C2-C3-C4 -63°; C2-C3-C4-C5 96°; C6-C7-C8-F9 127°; C7-C12-C13-N14 -154° | 2.59 |
| 3 | H21-O1-C2-C3 63°; O1-C2-C3-C4 -63°; C2-C3-C4-C5 96°; C6-C7-C8-F9 124°; C7-C12-C13-N14 87° | 3.34 |
| 4 | H21-O1-C2-C3 -62°; O1-C2-C3-C4 63°; C2-C3-C4-C5 85°; C6-C7-C8-F9 -26°; C7-C12-C13-N14 62° | 3.81 |
| 5 | H21-O1-C2-C3 61°; O1-C2-C3-C4 -63°; C2-C3-C4-C5 -83°; C6-C7-C8-F9 -91°; C7-C12-C13-N14 -62° | 4.38 |

### OCCc1ccc(/C=C\c2ccc3ccnnc3n2)nc1

| conformer | shape | energy above the lowest (kcal/mol) |
| --- | --- | --- |
| 1 | H22-O1-C2-C3 67°; O1-C2-C3-C4 -62°; C2-C3-C4-C5 91°; C6-C7-C8-C9 42°; C8-C9-C10-C11 40° | 0.00 |
| 2 | H22-O1-C2-C3 -62°; O1-C2-C3-C4 62°; C2-C3-C4-C5 80°; C6-C7-C8-C9 17°; C8-C9-C10-C11 162° | 0.14 |
| 3 | H22-O1-C2-C3 -177°; O1-C2-C3-C4 66°; C2-C3-C4-C5 -80°; C6-C7-C8-C9 42°; C8-C9-C10-C11 38° | 0.36 |
| 4 | H22-O1-C2-C3 174°; O1-C2-C3-C4 -67°; C2-C3-C4-C5 76°; C6-C7-C8-C9 157°; C8-C9-C10-C11 -39° | 0.58 |
| 5 | H22-O1-C2-C3 -66°; O1-C2-C3-C4 62°; C2-C3-C4-C5 76°; C6-C7-C8-C9 -44°; C8-C9-C10-C11 -177° | 0.59 |

### OCCc1ccc(/C=N/c2cc3cccc(NO)c3cc2F)cc1

| conformer | shape | energy above the lowest (kcal/mol) |
| --- | --- | --- |
| 1 | H25-O1-C2-C3 62°; O1-C2-C3-C4 -63°; C2-C3-C4-C5 -84°; C6-C7-C8-N9 -179°; C8-N9-C10-C11 -139° | 0.00 |
| 2 | H25-O1-C2-C3 62°; O1-C2-C3-C4 -63°; C2-C3-C4-C5 93°; C6-C7-C8-N9 1°; C8-N9-C10-C11 -136° | 0.08 |
| 3 | H25-O1-C2-C3 180°; O1-C2-C3-C4 179°; C2-C3-C4-C5 91°; C6-C7-C8-N9 -180°; C8-N9-C10-C11 135° | 1.07 |
| 4 | H25-O1-C2-C3 66°; O1-C2-C3-C4 177°; C2-C3-C4-C5 85°; C6-C7-C8-N9 -1°; C8-N9-C10-C11 136° | 1.22 |
| 5 | H25-O1-C2-C3 -172°; O1-C2-C3-C4 68°; C2-C3-C4-C5 -82°; C6-C7-C8-N9 -179°; C8-N9-C10-C11 138° | 1.27 |

### OCCc1ccc(/C=N\c2cc3cccc(NO)c3cc2F)cc1

| conformer | shape | energy above the lowest (kcal/mol) |
| --- | --- | --- |
| 1 | H25-O1-C2-C3 -64°; O1-C2-C3-C4 62°; C2-C3-C4-C5 86°; C6-C7-C8-N9 -26°; C8-N9-C10-C11 122° | 0.00 |
| 2 | H25-O1-C2-C3 62°; O1-C2-C3-C4 -63°; C2-C3-C4-C5 93°; C6-C7-C8-N9 153°; C8-N9-C10-C11 123° | 0.17 |
| 3 | H25-O1-C2-C3 -61°; O1-C2-C3-C4 63°; C2-C3-C4-C5 -92°; C6-C7-C8-N9 30°; C8-N9-C10-C11 71° | 0.59 |
| 4 | H25-O1-C2-C3 61°; O1-C2-C3-C4 -62°; C2-C3-C4-C5 -84°; C6-C7-C8-N9 30°; C8-N9-C10-C11 68° | 0.61 |
| 5 | H25-O1-C2-C3 180°; O1-C2-C3-C4 180°; C2-C3-C4-C5 88°; C6-C7-C8-N9 -28°; C8-N9-C10-C11 121° | 1.07 |

### OCCc1ccc(CCO)nc1

| conformer | shape | energy above the lowest (kcal/mol) |
| --- | --- | --- |
| 1 | H13-O1-C2-C3 63°; O1-C2-C3-C4 -64°; C2-C3-C4-C5 -84°; C6-C7-C8-C9 -148°; C7-C8-C9-O10 -70°; hydrogen bond O10-H···N11 2.04 Å | 0.00 |
| 2 | H13-O1-C2-C3 173°; O1-C2-C3-C4 -67°; C2-C3-C4-C5 76°; C6-C7-C8-C9 147°; C7-C8-C9-O10 70°; hydrogen bond O10-H···N11 2.02 Å | 0.33 |
| 3 | H13-O1-C2-C3 178°; O1-C2-C3-C4 179°; C2-C3-C4-C5 -85°; C6-C7-C8-C9 142°; C7-C8-C9-O10 70°; hydrogen bond O10-H···N11 2.01 Å | 0.70 |
| 4 | H13-O1-C2-C3 -65°; O1-C2-C3-C4 -178°; C2-C3-C4-C5 -85°; C6-C7-C8-C9 -141°; C7-C8-C9-O10 -70°; hydrogen bond O10-H···N11 2.02 Å | 1.02 |
| 5 | H13-O1-C2-C3 74°; O1-C2-C3-C4 66°; C2-C3-C4-C5 -74°; C6-C7-C8-C9 -134°; C7-C8-C9-O10 -70°; hydrogen bond O10-H···N11 2.01 Å | 1.25 |

### OCCc1ccc(CS)cn1

| conformer | shape | energy above the lowest (kcal/mol) |
| --- | --- | --- |
| 1 | H12-O1-C2-C3 -53°; O1-C2-C3-C4 70°; C2-C3-C4-C5 142°; C6-C7-C8-S9 66°; C7-C8-S9-H21 57°; hydrogen bond O1-H···N11 2.01 Å | 0.00 |
| 2 | H12-O1-C2-C3 54°; O1-C2-C3-C4 -71°; C2-C3-C4-C5 -144°; C6-C7-C8-S9 66°; C7-C8-S9-H21 56°; hydrogen bond O1-H···N11 2.03 Å | 0.01 |
| 3 | H12-O1-C2-C3 -56°; O1-C2-C3-C4 70°; C2-C3-C4-C5 146°; C6-C7-C8-S9 -81°; C7-C8-S9-H21 178°; hydrogen bond O1-H···N11 2.03 Å | 0.72 |
| 4 | H12-O1-C2-C3 -66°; O1-C2-C3-C4 64°; C2-C3-C4-C5 -101°; C6-C7-C8-S9 68°; C7-C8-S9-H21 57° | 2.08 |
| 5 | H12-O1-C2-C3 69°; O1-C2-C3-C4 -63°; C2-C3-C4-C5 118°; C6-C7-C8-S9 85°; C7-C8-S9-H21 -178° | 2.83 |